Calculated reaction energies (gas phase, 298.15 K, ±2 to 4 kJ/mol):

{"reaction": "FC(F)(F)C([SiH3])Cl + Cl ⇌ FC(F)(F)C[SiH3] + ClCl", "type": "reverse of the chlorination of a saturated carbon", "reaction_enthalpy_kj_per_mol": 93, "delta_g_kj_per_mol": 89, "log10_k": -15.7}
{"reaction": "CC(F)(F)F + C[SiH3] ⇌ FC(F)(F)C[SiH3] + C", "type": "reverse of the exchange of groups with methane", "reaction_enthalpy_kj_per_mol": 4, "delta_g_kj_per_mol": 6, "log10_k": -1.0}
{"reaction": "CC[SiH3] + FC(F)F ⇌ FC(F)(F)C[SiH3] + C", "type": "reverse of the exchange of groups with methane", "reaction_enthalpy_kj_per_mol": -43, "delta_g_kj_per_mol": -37, "log10_k": 6.5}
{"reaction": "FC(F)(F)OC(Cl)[SiH2]Br + Cl ⇌ FC(F)(F)OC[SiH2]Br + ClCl", "type": "reverse of the chlorination of a saturated carbon", "reaction_enthalpy_kj_per_mol": 113, "delta_g_kj_per_mol": 109, "log10_k": -19.1}
{"reaction": "FC(F)(F)OC([SiH3])Cl + Cl ⇌ FC(F)(F)OC[SiH3] + ClCl", "type": "reverse of the chlorination of a saturated carbon", "reaction_enthalpy_kj_per_mol": 113, "delta_g_kj_per_mol": 109, "log10_k": -19.1}
{"reaction": "FC(F)(F)O[SiH2]C(Cl)CCl + Cl ⇌ FC(F)(F)O[SiH2]CCCl + ClCl", "type": "reverse of the chlorination of a saturated carbon", "reaction_enthalpy_kj_per_mol": 110, "delta_g_kj_per_mol": 107, "log10_k": -18.8}
{"reaction": "FC(F)(F)O[SiH2]CC(Cl)Cl + Cl ⇌ FC(F)(F)O[SiH2]CCCl + ClCl", "type": "reverse of the chlorination of a saturated carbon", "reaction_enthalpy_kj_per_mol": 113, "delta_g_kj_per_mol": 109, "log10_k": -19.0}
{"reaction": "C=C[SiH2]OC(F)(F)F + Cl ⇌ FC(F)(F)O[SiH2]CCCl", "type": "reverse of the loss of hydrogen chloride", "reaction_enthalpy_kj_per_mol": -64, "delta_g_kj_per_mol": -18, "log10_k": 3.2}
{"reaction": "CC[SiH2]OC(F)(F)F + CCl ⇌ FC(F)(F)O[SiH2]CCCl + C", "type": "reverse of the exchange of groups with methane", "reaction_enthalpy_kj_per_mol": -17, "delta_g_kj_per_mol": -11, "log10_k": 1.9}
{"reaction": "OC[SiH2]OC(F)(F)F + Cl ⇌ FC(F)(F)O[SiH2]CCl + O", "type": "reverse of the exchange of chlorine for hydroxyl", "reaction_enthalpy_kj_per_mol": -37, "delta_g_kj_per_mol": -41, "log10_k": 7.2}
{"reaction": "FC(F)(F)O[SiH2]C(Cl)Cl + Cl ⇌ FC(F)(F)O[SiH2]CCl + ClCl", "type": "reverse of the chlorination of a saturated carbon", "reaction_enthalpy_kj_per_mol": 103, "delta_g_kj_per_mol": 100, "log10_k": -17.4}
{"reaction": "C[SiH2]C(F)(F)F + Cc1ccc(C(F)(F)F)cc1 ⇌ FC(F)(F)[SiH2]Cc1ccc(C(F)(F)F)cc1 + C", "type": "reverse of the exchange of groups with methane", "reaction_enthalpy_kj_per_mol": -2, "delta_g_kj_per_mol": 13, "log10_k": -2.3}
{"reaction": "O=[N+]([O-])c1cc(C[SiH2]C(F)(F)F)ccc1C(F)(F)F + O ⇌ FC(F)(F)[SiH2]Cc1ccc(C(F)(F)F)cc1 + O[N+](=O)[O-]", "type": "reverse of the nitration of the aromatic ring with nitric acid", "reaction_enthalpy_kj_per_mol": 91, "delta_g_kj_per_mol": 82, "log10_k": -14.3}
{"reaction": "FC(F)(F)[SiH2]Cc1ccc(C(F)(F)F)c(Cl)c1 + Cl ⇌ FC(F)(F)[SiH2]Cc1ccc(C(F)(F)F)cc1 + ClCl", "type": "reverse of the chlorination of the aromatic ring", "reaction_enthalpy_kj_per_mol": 109, "delta_g_kj_per_mol": 105, "log10_k": -18.4}
{"reaction": "FC(F)(F)[SiH2]C(Cl)c1ccc(C(F)(F)F)cc1 + Cl ⇌ FC(F)(F)[SiH2]Cc1ccc(C(F)(F)F)cc1 + ClCl", "type": "reverse of the chlorination of a saturated carbon", "reaction_enthalpy_kj_per_mol": 104, "delta_g_kj_per_mol": 101, "log10_k": -17.6}